A distorted molecule: calculated positions (Å), displacements from the relaxed shape (Å), forces (kcal/mol/Å, ±0.2) and work on the way back, half of force times distance (kcal/mol); atoms in the order of the SMILES, hydrogens last

C=CC/N=C/c1ccc(OC)cc1

atom x y z dx dy dz Fx Fy Fz work
C1 3.577 2.676 -0.345 0.050 -0.013 -0.003 -35.8 10.4 6.1 1.0
C2 2.771 3.774 -0.153 0.119 0.087 0.095 -46.4 -272.1 -38.3 16.4
C3 1.300 3.733 -0.253 0.139 0.197 0.073 106.6 -168.7 11.9 8.8
N4 0.780 1.974 -0.622 0.019 -0.209 0.017 515.9 282.5 -360.0 27.7
C5 -0.045 1.662 -0.063 -0.120 0.094 -0.300 -482.3 -261.0 487.6 56.5
C6 -0.448 0.133 0.068 -0.061 -0.056 0.011 131.7 156.8 -266.4 9.9
C7 -1.047 -0.454 0.914 0.075 -0.027 -0.147 -166.7 -32.5 305.3 28.3
C8 -1.612 -1.701 0.943 -0.037 0.039 0.015 7.2 -29.4 18.2 0.6
C9 -1.305 -2.414 -0.107 -0.023 0.029 0.129 40.0 53.6 -111.6 6.9
O10 -1.697 -3.545 -0.459 -0.030 0.175 0.019 -56.3 -180.2 -18.6 15.1
C11 -2.479 -4.521 0.526 -0.062 -0.155 -0.008 79.1 208.0 66.2 18.8
C12 -0.567 -1.764 -1.311 -0.028 0.067 -0.056 -65.3 -185.7 2.0 5.4
C13 -0.208 -0.578 -1.163 -0.109 -0.044 -0.054 32.2 104.0 58.0 5.6
H14 3.258 1.645 -0.558 0.060 -0.027 -0.060 -20.3 19.0 7.5 1.1
H15 4.628 2.618 -0.290 0.039 -0.257 -0.018 27.9 25.0 2.5 2.7
H16 3.008 4.643 -0.187 0.003 -0.059 -0.090 95.7 235.5 7.4 7.1
H17 0.933 3.814 0.638 0.218 -0.073 0.021 -68.4 19.1 111.3 7.0
H18 0.853 4.027 -1.031 0.066 -0.163 0.086 -74.2 74.5 -128.9 14.1
H19 -0.276 2.001 1.201 -0.072 -0.046 0.016 -8.7 9.5 -60.9 0.4
H20 -1.370 0.060 1.901 -0.018 -0.060 -0.065 19.0 2.1 -33.9 -0.9
H21 -2.114 -2.182 1.744 0.031 0.008 0.018 -8.7 7.6 18.7 -0.1
H22 -2.591 -5.412 0.154 0.031 -0.048 -0.009 -8.0 -103.1 -54.6 -2.6
H23 -1.768 -4.410 1.446 0.081 0.022 -0.017 -38.7 -20.1 -31.1 1.5
H24 -3.359 -3.886 0.661 -0.002 -0.042 -0.058 -5.6 -20.7 8.4 -0.2
H25 -0.348 -2.359 -2.288 -0.021 0.042 -0.140 -12.2 18.1 50.9 3.1
H26 0.499 -0.260 -1.800 0.028 -0.209 0.090 42.4 48.1 -57.7 7.0

Sum of the work: 241.0 kcal/mol. Energy above the relaxed shape: 260.8 kcal/mol